Enthalpies of isomers (computed, isolated molecules, 298.15 K):

**C9H14O2 (±2 kJ/mol)**

isomer,enthalpy above the lowest of these (kJ/mol)
CCC[C@@H](CO)c1ccco1,0
CC#C[C@@H](CO)CCC(C)=O,81
C#CC[C@@H](CO)CCC(C)=O,106
C#CC[C@@H](CC=O)CCCO,132

**C20H18N2O (±4 kJ/mol)**

isomer,enthalpy above the lowest of these (kJ/mol)
O=C(Nc1ccccn1)[C@@H]1CCCc2ccc3ccccc3c21,0
CCOc1ccc2ccc([C@@H](C)c3ccc(C#N)nc3)cc2c1,144
Cc1cccc2ccc(CC(=O)[C@@H]3Cc4ccnnc4C3)cc12,166

**C14H17N5O2 (±1.3 kJ/mol)**

isomer,enthalpy above the lowest of these (kJ/mol)
C=CC[C@@](C)(CNO)c1c(/C=N/O)cnc2ncncc12,0
C=CC[C@@](C)(CNO)c1c(/C=N\O)cnc2ncncc12,7

**C18H33BO4S (±1.4 kJ/mol)**

isomer,enthalpy above the lowest of these (kJ/mol)
C[C@@H]1CC[C@@H](C[C@H]2C[C@@H](S(=O)(=O)CB(O)O)[C@@H]3C[C@H](C)CC[C@@H]23)C1,0
C[C@@H]1CC[C@@H](C[C@@H]2C[C@H](S(=O)(=O)CB(O)O)[C@@H]3C[C@H](C)CC[C@@H]23)C1,1
C[C@@H]1CC[C@@H](C[C@H]2C[C@H](S(=O)(=O)CB(O)O)[C@@H]3C[C@@H](C)CC[C@H]23)C1,10
C[C@@H]1CC[C@@H](C[C@@H]2C[C@H](S(=O)(=O)CB(O)O)[C@@H]3C[C@H](C)CC[C@H]23)C1,20

**C19H24N2OS (±1.4 kJ/mol)**

isomer,enthalpy above the lowest of these (kJ/mol)
c1cc(S[C@@H]2CC[C@H]3CCCC[C@@H]3COC2)c2ccnnc2c1,0
c1cc(S[C@@H]2CC[C@@H]3CCCC[C@H]3COC2)c2ccnnc2c1,3
c1cc(S[C@@H]2CC[C@@H]3CCCC[C@@H]3COC2)c2ccnnc2c1,8
c1cc(S[C@@H]2CC[C@H]3CCCC[C@H]3COC2)c2ccnnc2c1,15

**C7H4N4O2S (±3 kJ/mol)**

isomer,enthalpy above the lowest of these (kJ/mol)
O=C(Oc1csnn1)c1ncccn1,0
O=C(Oc1ccnnc1)c1nncs1,70

**C6H10O3S (±0.8 kJ/mol)**

isomer,enthalpy above the lowest of these (kJ/mol)
CSC(=O)/C=C\[C@@H](O)CO,0
CSC(=O)/C=C/[C@@H](O)CO,1

**C11H20NOP (±1 kJ/mol)**

isomer,enthalpy above the lowest of these (kJ/mol)
CP(C)[C@@H]1C[C@@H]2C[C@@H](C=O)[C@@H]2CCN1,0
CP(C)[C@@H]1C[C@@H]2C[C@H](C=O)[C@H]2CCN1,4
CP(C)[C@@H]1C[C@@H]2C[C@H](C=O)[C@@H]2CCN1,5
CP(C)[C@@H]1C[C@@H]2C[C@@H](C=O)[C@H]2CCN1,8